**Computed bonds broken and formed (isolated molecules, 298.15 K, bond dissociation enthalpies in kJ/mol, ±2 kJ/mol)**

CC(=N)OCC(C)C + hydrogen fluoride (F) -> CC(C)CF + CC(=N)O; broken C-O in CC(=N)OCC(C)C 338.0, F-H in hydrogen fluoride (F) 570.3; formed C-F in CC(C)CF 473.8, O-H in CC(=N)O 421.8; ΔH 908.3 - 895.6 = 12.7 kJ/mol

CC(=N)OCC(F)(F)F + hydrogen fluoride (F) -> FCC(F)(F)F + CC(=N)O; broken C-O in CC(=N)OCC(F)(F)F 333.1, F-H in hydrogen fluoride (F) 570.3; formed C-F in FCC(F)(F)F 461.7, O-H in CC(=N)O 421.8; ΔH 903.4 - 883.5 = 19.9 kJ/mol

CC(=N)OCCC(C)=O + chloromethane (CCl) -> methane (C) + CC(=N)OCCC(=O)CCl; broken H-C in CC(=N)OCCC(C)=O 403.6, C-Cl in chloromethane (CCl) 349.7; formed H-C in methane (C) 438.0, C-Cl in CC(=N)OCCC(=O)CCl 318.8; ΔH 753.3 - 756.8 = -3.5 kJ/mol

CC(=N)OCCCO + ammonia (N) -> N=C(CN)OCCCO + hydrogen ([H][H]); broken C-H in CC(=N)OCCCO 392.1, N-H in ammonia (N) 448.6; formed C-N in N=C(CN)OCCCO 328.8, H-H in hydrogen ([H][H]) 435.4; ΔH 840.7 - 764.2 = 76.5 kJ/mol